**Bond dissociation enthalpy by substituent (computed, gas phase, 298.15 K, machine-learned potential, ±0.6 kcal/mol)**

substituent	molecule	product	bond dissociation enthalpy (kcal/mol)
H	(4-methylphenyl)benzene, Cc1ccc(-c2ccccc2)cc1	Cc1ccc(-c2c[c]ccc2)cc1 + [H]	112.5
methyl	Cc1ccc(-c2cccc(C)c2)cc1	Cc1ccc(-c2c[c]cc(C)c2)cc1 + [H]	112.4
formyl	Cc1ccc(-c2cccc(C=O)c2)cc1	Cc1ccc(-c2c[c]cc(C=O)c2)cc1 + [H]	112.9
chloromethyl	Cc1ccc(-c2cccc(CCl)c2)cc1	Cc1ccc(-c2c[c]cc(CCl)c2)cc1 + [H]	112.8
mercapto	Cc1ccc(-c2cccc(S)c2)cc1	Cc1ccc(-c2c[c]cc(S)c2)cc1 + [H]	112.5
vinyl	C=Cc1cccc(-c2ccc(C)cc2)c1	C=Cc1c[c]cc(-c2ccc(C)cc2)c1 + [H]	112.5

substituent,molecule,product,bond dissociation enthalpy (kcal/mol)
ethyl,CCc1ccc2ccc(N)nc2c1,CCc1[c]c2nc(N)ccc2cc1 + [H],114.6
methoxycarbonyl,COC(=O)c1ccc2ccc(N)nc2c1,COC(=O)c1[c]c2nc(N)ccc2cc1 + [H],115.7
nitro,Nc1ccc2ccc([N+](=O)[O-])cc2n1,Nc1ccc2ccc([N+](=O)[O-])[c]c2n1 + [H],117.6
aminomethyl,NCc1ccc2ccc(N)nc2c1,NCc1[c]c2nc(N)ccc2cc1 + [H],114.6
cyano,N#Cc1ccc2ccc(N)nc2c1,N#Cc1[c]c2nc(N)ccc2cc1 + [H],116.5
hydroxymethyl,Nc1ccc2ccc(CO)cc2n1,Nc1ccc2ccc(CO)[c]c2n1 + [H],114.8
methyl,Cc1ccc2ccc(N)nc2c1,Cc1[c]c2nc(N)ccc2cc1 + [H],114.7
phenyl,Nc1ccc2ccc(-c3ccccc3)cc2n1,Nc1ccc2ccc(-c3ccccc3)[c]c2n1 + [H],114.6
hydroxy,Nc1ccc2ccc(O)cc2n1,Nc1ccc2ccc(O)[c]c2n1 + [H],115.6
bromo,Nc1ccc2ccc(Br)cc2n1,Nc1ccc2ccc(Br)[c]c2n1 + [H],115.9
dimethylamino,CN(C)c1ccc2ccc(N)nc2c1,CN(C)c1[c]c2nc(N)ccc2cc1 + [H],113.8
cyclopropyl,Nc1ccc2ccc(C3CC3)cc2n1,Nc1ccc2ccc(C3CC3)[c]c2n1 + [H],114.4
benzyl,Nc1ccc2ccc(Cc3ccccc3)cc2n1,Nc1ccc2ccc(Cc3ccccc3)[c]c2n1 + [H],114.7
acetamido,CC(=O)Nc1ccc2ccc(N)nc2c1,CC(=O)Nc1[c]c2nc(N)ccc2cc1 + [H],115.3
fluoro,Nc1ccc2ccc(F)cc2n1,Nc1ccc2ccc(F)[c]c2n1 + [H],117.4
vinyl,C=Cc1ccc2ccc(N)nc2c1,C=Cc1[c]c2nc(N)ccc2cc1 + [H],115.0
amino,Nc1ccc2ccc(N)nc2c1,Nc1[c]c2nc(N)ccc2cc1 + [H],115.5
H,Nc1ccc2ccccc2n1,Nc1ccc2ccc[c]c2n1 + [H],114.7
trifluoromethyl,Nc1ccc2ccc(C(F)(F)F)cc2n1,Nc1ccc2ccc(C(F)(F)F)[c]c2n1 + [H],116.3
formyl,Nc1ccc2ccc(C=O)cc2n1,Nc1ccc2ccc(C=O)[c]c2n1 + [H],115.5
methylthio,CSc1ccc2ccc(N)nc2c1,CSc1[c]c2nc(N)ccc2cc1 + [H],114.3
chloro,Nc1ccc2ccc(Cl)cc2n1,Nc1ccc2ccc(Cl)[c]c2n1 + [H],116.5
acetoxy,CC(=O)Oc1ccc2ccc(N)nc2c1,CC(=O)Oc1[c]c2nc(N)ccc2cc1 + [H],116.0
methoxy,COc1ccc2ccc(N)nc2c1,COc1[c]c2nc(N)ccc2cc1 + [H],115.0
methylsulfonyl,CS(=O)(=O)c1ccc2ccc(N)nc2c1,CS(=O)(=O)c1[c]c2nc(N)ccc2cc1 + [H],116.3
ethynyl,C#Cc1ccc2ccc(N)nc2c1,C#Cc1[c]c2nc(N)ccc2cc1 + [H],116.0
isopropyl,CC(C)c1ccc2ccc(N)nc2c1,CC(C)c1[c]c2nc(N)ccc2cc1 + [H],114.4
acetyl,CC(=O)c1ccc2ccc(N)nc2c1,CC(=O)c1[c]c2nc(N)ccc2cc1 + [H],113.8
carboxy,Nc1ccc2ccc(C(=O)O)cc2n1,Nc1ccc2ccc(C(=O)O)[c]c2n1 + [H],115.8
mercapto,Nc1ccc2ccc(S)cc2n1,Nc1ccc2ccc(S)[c]c2n1 + [H],114.9
tert-butyl,CC(C)(C)c1ccc2ccc(N)nc2c1,CC(C)(C)c1[c]c2nc(N)ccc2cc1 + [H],113.4
carbamoyl,NC(=O)c1ccc2ccc(N)nc2c1,NC(=O)c1[c]c2nc(N)ccc2cc1 + [H],112.7